Conformers of C=C[C@@H](CCc1ncn(C=O)n1)[C@]1(NC)CCC[C@H]1N(O)CO, calculated (gas phase, atoms numbered as in the SMILES, hydrogens last, from a machine-learned potential, ±0.1 kcal/mol)

conformer,shape,relative energy (kcal/mol)
1,C1-C2-C3-C4 109°; C2-C3-C4-C5 -78°; C3-C4-C5-C6 -58°; C4-C5-C6-N7 112°; C8-N9-C10-O11 6°; hydrogen bond O21-H···N14 1.91 Å,0.00
2,C1-C2-C3-C4 -22°; C2-C3-C4-C5 -86°; C3-C4-C5-C6 62°; C4-C5-C6-N7 77°; C8-N9-C10-O11 0°; hydrogen bond N14-H···O23 2.03 Å; hydrogen bond O21-H···N14 1.87 Å,2.74
3,C1-C2-C3-C4 -19°; C2-C3-C4-C5 -67°; C3-C4-C5-C6 -176°; C4-C5-C6-N7 66°; C8-N9-C10-O11 0°; hydrogen bond O21-H···N14 1.89 Å,4.77
4,C1-C2-C3-C4 111°; C2-C3-C4-C5 -71°; C3-C4-C5-C6 -64°; C4-C5-C6-N7 102°; C8-N9-C10-O11 -1°; hydrogen bond O21-H···N14 1.97 Å,7.04
5,C1-C2-C3-C4 127°; C2-C3-C4-C5 -75°; C3-C4-C5-C6 67°; C4-C5-C6-N7 53°; C8-N9-C10-O11 0°; hydrogen bond O23-H···N14 2.00 Å,10.01